Conformers, computed (gas phase, atoms numbered as in the SMILES, hydrogens last, ±0.004 eV):

**CSc1ncc(C(N)=O)c(SCc2ccnc(OCNO)n2)c1C**

conformer  shape                                                                                                                             relative energy (eV)
1          C1-S2-C3-N4 -2°; C5-C6-C7-N8 -140°; C6-C7-N8-H29 -17°; C6-C10-S11-C12 59°; C10-S11-C12-C13 35°                                    0.000
2          C1-S2-C3-N4 1°; C5-C6-C7-N8 -150°; C6-C7-N8-H29 -177°; C6-C10-S11-C12 98°; C10-S11-C12-C13 -47°; hydrogen bond N20-H···O9 1.98 Å  0.052
3          C1-S2-C3-N4 0°; C5-C6-C7-N8 134°; C6-C7-N8-H29 176°; C6-C10-S11-C12 -56°; C10-S11-C12-C13 -50°                                    0.142
4          C1-S2-C3-N4 0°; C5-C6-C7-N8 141°; C6-C7-N8-H29 171°; C6-C10-S11-C12 -59°; C10-S11-C12-C13 163°                                    0.161
5          C1-S2-C3-N4 1°; C5-C6-C7-N8 153°; C6-C7-N8-H29 175°; C6-C10-S11-C12 -99°; C10-S11-C12-C13 37°                                     0.196

**CSc1ncc(CO/C(=N/O)c2ccns2)s1**

conformer  shape                                                                                        relative energy (eV)
1          C1-S2-C3-N4 -1°; C5-C6-C7-O8 117°; C6-C7-O8-C9 180°; C7-O8-C9-N10 1°; C9-N10-O11-H24 -180°   0.000
2          C1-S2-C3-N4 1°; C5-C6-C7-O8 -116°; C6-C7-O8-C9 -179°; C7-O8-C9-N10 -2°; C9-N10-O11-H24 180°  0.058
3          C1-S2-C3-N4 0°; C5-C6-C7-O8 -112°; C6-C7-O8-C9 77°; C7-O8-C9-N10 8°; C9-N10-O11-H24 177°     0.067

**CSc1ncc(CO/C(=N\O)c2ccns2)s1**

conformer  shape                                                                                          relative energy (eV)
1          C1-S2-C3-N4 0°; C5-C6-C7-O8 -112°; C6-C7-O8-C9 49°; C7-O8-C9-N10 52°; C9-N10-O11-H24 178°      0.000
2          C1-S2-C3-N4 -2°; C5-C6-C7-O8 108°; C6-C7-O8-C9 -51°; C7-O8-C9-N10 -50°; C9-N10-O11-H24 -177°   0.012
3          C1-S2-C3-N4 -2°; C5-C6-C7-O8 115°; C6-C7-O8-C9 149°; C7-O8-C9-N10 45°; C9-N10-O11-H24 179°     0.056
4          C1-S2-C3-N4 -1°; C5-C6-C7-O8 113°; C6-C7-O8-C9 -143°; C7-O8-C9-N10 -44°; C9-N10-O11-H24 -179°  0.060

**CSc1ncc(CS)nc1SCc1ccc(C(F)F)s1**

conformer  shape                                                                                             relative energy (eV)
1          C1-S2-C3-N4 -1°; C5-C6-C7-S8 -103°; C6-C7-S8-H27 -55°; N9-C10-S11-C12 -7°; C10-S11-C12-C13 -67°   0.000
2          C1-S2-C3-N4 -3°; C5-C6-C7-S8 -119°; C6-C7-S8-H27 -70°; N9-C10-S11-C12 -20°; C10-S11-C12-C13 -82°  0.039
3          C1-S2-C3-N4 1°; C5-C6-C7-S8 97°; C6-C7-S8-H27 -68°; N9-C10-S11-C12 6°; C10-S11-C12-C13 66°        0.041
4          C1-S2-C3-N4 2°; C5-C6-C7-S8 -114°; C6-C7-S8-H27 -54°; N9-C10-S11-C12 11°; C10-S11-C12-C13 70°     0.052
5          C1-S2-C3-N4 1°; C5-C6-C7-S8 106°; C6-C7-S8-H27 -63°; N9-C10-S11-C12 3°; C10-S11-C12-C13 178°      0.092

**CSc1ncc(NS(=O)(=O)c2nccc3ccccc23)o1**

conformer  shape                                                                      relative energy (eV)
1          C1-S2-C3-N4 -1°; C5-C6-N7-S8 82°; C6-N7-S8-O9 41°; N7-S8-C11-N12 -17°      0.000
2          C1-S2-C3-N4 1°; C5-C6-N7-S8 55°; C6-N7-S8-O9 178°; N7-S8-C11-N12 23°       0.011
3          C1-S2-C3-N4 -167°; C5-C6-N7-S8 106°; C6-N7-S8-O9 -176°; N7-S8-C11-N12 43°  0.054
4          C1-S2-C3-N4 167°; C5-C6-N7-S8 -113°; C6-N7-S8-O9 41°; N7-S8-C11-N12 -39°   0.054
5          C1-S2-C3-N4 157°; C5-C6-N7-S8 -60°; C6-N7-S8-O9 47°; N7-S8-C11-N12 -16°    0.096

**CSc1ncc([P@@](C)CC(C)(C)C)s1**

conformer  shape                                                                     relative energy (eV)
1          C1-S2-C3-N4 -1°; C5-C6-P7-C8 127°; C6-P7-C9-C10 90°; P7-C9-C10-C11 -57°   0.000
2          C1-S2-C3-N4 2°; C5-C6-P7-C8 126°; C6-P7-C9-C10 86°; P7-C9-C10-C11 -61°    0.001
3          C1-S2-C3-N4 1°; C5-C6-P7-C8 129°; C6-P7-C9-C10 161°; P7-C9-C10-C11 56°    0.026
4          C1-S2-C3-N4 -1°; C5-C6-P7-C8 127°; C6-P7-C9-C10 163°; P7-C9-C10-C11 175°  0.027
5          C1-S2-C3-N4 0°; C5-C6-P7-C8 -52°; C6-P7-C9-C10 89°; P7-C9-C10-C11 -59°    0.088